**Computed conformers (isolated molecules, atoms numbered as in the SMILES, hydrogens last, ±0.1 kcal/mol)**

**OCc1cc(O)[nH]n1**

conformer: shape, ΔE (kcal/mol)
- 1: H9-O1-C2-C3 3°; O1-C2-C3-C4 179°; C4-C5-O6-H13 -1°; hydrogen bond O1-H···N8 2.05 Å, 0.00
- 2: H9-O1-C2-C3 -178°; O1-C2-C3-C4 0°; C4-C5-O6-H13 -1°, 1.94
- 3: H9-O1-C2-C3 8°; O1-C2-C3-C4 174°; C4-C5-O6-H13 -179°; hydrogen bond O1-H···N8 2.07 Å, 2.79
- 4: H9-O1-C2-C3 180°; O1-C2-C3-C4 -1°; C4-C5-O6-H13 -179°, 5.00

**OCc1cc(OC(F)(F)F)[nH]n1**

- 1: H13-O1-C2-C3 2°; O1-C2-C3-C4 179°; C4-C5-O6-C7 -66°; C5-O6-C7-F8 -176°; hydrogen bond O1-H···N12 2.07 Å, 0.00
- 2: H13-O1-C2-C3 2°; O1-C2-C3-C4 179°; C4-C5-O6-C7 -4°; C5-O6-C7-F8 -180°; hydrogen bond O1-H···N12 2.07 Å, 0.15
- 3: H13-O1-C2-C3 -59°; O1-C2-C3-C4 -59°; C4-C5-O6-C7 6°; C5-O6-C7-F8 -61°, 0.24
- 4: H13-O1-C2-C3 -173°; O1-C2-C3-C4 37°; C4-C5-O6-C7 64°; C5-O6-C7-F8 56°, 1.09
- 5: H13-O1-C2-C3 179°; O1-C2-C3-C4 -1°; C4-C5-O6-C7 0°; C5-O6-C7-F8 180°, 1.62